## Conformers, computed (gas phase, atoms numbered as in the SMILES, hydrogens last, from a machine-learned potential, ±0.1 kcal/mol)

### C=CCCSCc1ccc(OC)cc1

{"conformer": "1", "shape": "C1-C2-C3-C4 -118°; C2-C3-C4-S5 -178°; C3-C4-S5-C6 68°; C4-S5-C6-C7 54°; S5-C6-C7-C8 -116°", "delta_e_kcal_per_mol": 0.00}
{"conformer": "2", "shape": "C1-C2-C3-C4 117°; C2-C3-C4-S5 178°; C3-C4-S5-C6 -68°; C4-S5-C6-C7 -53°; S5-C6-C7-C8 -65°", "delta_e_kcal_per_mol": 0.15}
{"conformer": "3", "shape": "C1-C2-C3-C4 -114°; C2-C3-C4-S5 -179°; C3-C4-S5-C6 -69°; C4-S5-C6-C7 -54°; S5-C6-C7-C8 112°", "delta_e_kcal_per_mol": 0.17}
{"conformer": "4", "shape": "C1-C2-C3-C4 -122°; C2-C3-C4-S5 -64°; C3-C4-S5-C6 -68°; C4-S5-C6-C7 -55°; S5-C6-C7-C8 -62°", "delta_e_kcal_per_mol": 0.35}
{"conformer": "5", "shape": "C1-C2-C3-C4 120°; C2-C3-C4-S5 61°; C3-C4-S5-C6 68°; C4-S5-C6-C7 57°; S5-C6-C7-C8 -115°", "delta_e_kcal_per_mol": 0.54}

### CS[C@@H]1CC[C@@H](C(=O)c2c(C)nnn2C(C)C)CC1

{"conformer": "1", "shape": "C1-S2-C3-C4 64°; C5-C6-C7-O8 26°; C6-C7-C9-C10 6°; N13-N14-C15-C16 26°; S2 on C3 equatorial; C7 on C6 equatorial", "delta_e_kcal_per_mol": 0.00}
{"conformer": "2", "shape": "C1-S2-C3-C4 -66°; C5-C6-C7-O8 18°; C6-C7-C9-C10 17°; N13-N14-C15-C16 -121°; S2 on C3 equatorial; C7 on C6 equatorial", "delta_e_kcal_per_mol": 0.73}
{"conformer": "3", "shape": "C1-S2-C3-C4 -171°; C5-C6-C7-O8 16°; C6-C7-C9-C10 -128°; N13-N14-C15-C16 -48°; S2 on C3 equatorial; C7 on C6 equatorial", "delta_e_kcal_per_mol": 3.67}
{"conformer": "4", "shape": "C1-S2-C3-C4 -71°; C5-C6-C7-O8 96°; C6-C7-C9-C10 -2°; N13-N14-C15-C16 -27°", "delta_e_kcal_per_mol": 4.13}
{"conformer": "5", "shape": "C1-S2-C3-C4 -71°; C5-C6-C7-O8 92°; C6-C7-C9-C10 2°; N13-N14-C15-C16 -30°", "delta_e_kcal_per_mol": 4.13}

### O=C(O)[C@]1(Br)CC[C@H]([N+](=O)[O-])C1

{"conformer": "1", "shape": "O1-C2-O3-H13 2°; O1-C2-C4-Br5 -105°; C7-C8-N9-O10 -54°", "delta_e_kcal_per_mol": 0.00}
{"conformer": "2", "shape": "O1-C2-O3-H13 2°; O1-C2-C4-Br5 108°; C7-C8-N9-O10 116°", "delta_e_kcal_per_mol": 0.51}
{"conformer": "3", "shape": "O1-C2-O3-H13 1°; O1-C2-C4-Br5 -99°; C7-C8-N9-O10 89°", "delta_e_kcal_per_mol": 0.52}
{"conformer": "4", "shape": "O1-C2-O3-H13 0°; O1-C2-C4-Br5 99°; C7-C8-N9-O10 85°", "delta_e_kcal_per_mol": 0.70}

### C=Cc1cc2ccc(CO)cc2o1

{"conformer": "1", "shape": "C1-C2-C3-C4 180°; C7-C8-C9-O10 -54°; C8-C9-O10-H22 -54°", "delta_e_kcal_per_mol": 0.00}
{"conformer": "2", "shape": "C1-C2-C3-C4 -180°; C7-C8-C9-O10 178°; C8-C9-O10-H22 179°", "delta_e_kcal_per_mol": 0.86}
{"conformer": "3", "shape": "C1-C2-C3-C4 180°; C7-C8-C9-O10 32°; C8-C9-O10-H22 -173°", "delta_e_kcal_per_mol": 1.30}
{"conformer": "4", "shape": "C1-C2-C3-C4 -1°; C7-C8-C9-O10 -55°; C8-C9-O10-H22 -53°", "delta_e_kcal_per_mol": 1.64}
{"conformer": "5", "shape": "C1-C2-C3-C4 -2°; C7-C8-C9-O10 177°; C8-C9-O10-H22 180°", "delta_e_kcal_per_mol": 2.54}

### CC(=O)c1cccc(S(=O)(=O)NCF)c1

{"conformer": "1", "shape": "C1-C2-C4-C5 -180°; C7-C8-S9-O10 -152°; C8-S9-N12-C13 79°; S9-N12-C13-F14 -78°", "delta_e_kcal_per_mol": 0.00}
{"conformer": "2", "shape": "C1-C2-C4-C5 2°; C7-C8-S9-O10 -153°; C8-S9-N12-C13 -74°; S9-N12-C13-F14 78°", "delta_e_kcal_per_mol": 0.79}
{"conformer": "3", "shape": "C1-C2-C4-C5 -3°; C7-C8-S9-O10 -21°; C8-S9-N12-C13 73°; S9-N12-C13-F14 -81°", "delta_e_kcal_per_mol": 1.02}
{"conformer": "4", "shape": "C1-C2-C4-C5 -3°; C7-C8-S9-O10 133°; C8-S9-N12-C13 -122°; S9-N12-C13-F14 -79°", "delta_e_kcal_per_mol": 3.07}

### C=C[C@H]([SiH3])C[C@H](C=C)c1ccc(C)cc1

{"conformer": "1", "shape": "C1-C2-C3-Si4 -107°; C2-C3-C5-C6 -63°; C3-C5-C6-C7 -65°; C5-C6-C7-C8 113°; C5-C6-C9-C10 -117°", "delta_e_kcal_per_mol": 0.00}
{"conformer": "2", "shape": "C1-C2-C3-Si4 105°; C2-C3-C5-C6 -69°; C3-C5-C6-C7 -67°; C5-C6-C7-C8 116°; C5-C6-C9-C10 -128°", "delta_e_kcal_per_mol": 0.57}
{"conformer": "3", "shape": "C1-C2-C3-Si4 -105°; C2-C3-C5-C6 -175°; C3-C5-C6-C7 178°; C5-C6-C7-C8 114°; C5-C6-C9-C10 -126°", "delta_e_kcal_per_mol": 0.70}
{"conformer": "4", "shape": "C1-C2-C3-Si4 107°; C2-C3-C5-C6 -72°; C3-C5-C6-C7 -73°; C5-C6-C7-C8 -9°; C5-C6-C9-C10 -102°", "delta_e_kcal_per_mol": 0.94}
{"conformer": "5", "shape": "C1-C2-C3-Si4 -99°; C2-C3-C5-C6 -66°; C3-C5-C6-C7 -162°; C5-C6-C7-C8 -129°; C5-C6-C9-C10 -128°", "delta_e_kcal_per_mol": 1.64}